Conformers of COCC[C@](O)(C#N)NC(C)=O, computed (isolated molecules, atoms numbered as in the SMILES, hydrogens last, ±0.1 kcal/mol)

| conformer | shape | ΔE (kcal/mol) |
| --- | --- | --- |
| 1 | C1-O2-C3-C4 179°; O2-C3-C4-C5 -77°; C3-C4-C5-O6 -65°; C4-C5-O6-H20 177°; C4-C5-N9-C10 -171°; hydrogen bond O6-H···O12 1.98 Å; hydrogen bond N9-H···O2 2.01 Å | 0.00 |
| 2 | C1-O2-C3-C4 174°; O2-C3-C4-C5 -58°; C3-C4-C5-O6 68°; C4-C5-O6-H20 -41°; C4-C5-N9-C10 66°; hydrogen bond O6-H···O2 1.85 Å | 2.70 |
| 3 | C1-O2-C3-C4 179°; O2-C3-C4-C5 179°; C3-C4-C5-O6 59°; C4-C5-O6-H20 175°; C4-C5-N9-C10 -172°; hydrogen bond O6-H···O12 1.97 Å | 3.55 |
| 4 | C1-O2-C3-C4 -78°; O2-C3-C4-C5 -46°; C3-C4-C5-O6 -152°; C4-C5-O6-H20 172°; C4-C5-N9-C10 -170°; hydrogen bond O6-H···O12 1.86 Å; hydrogen bond N9-H···O2 2.18 Å | 4.62 |
| 5 | C1-O2-C3-C4 -172°; O2-C3-C4-C5 79°; C3-C4-C5-O6 60°; C4-C5-O6-H20 171°; C4-C5-N9-C10 -170°; hydrogen bond O6-H···O12 1.93 Å | 4.86 |